Tautomeric equilibria (calculated, gas phase, 298.15 K, from a machine-learned potential, ±0.5 kcal/mol):

{"tautomer_a": "CC(C)(C)c1ncc(CN)[nH]1", "tautomer_b": "CC(C)(C)c1nc(CN)c[nH]1", "delta_h_a_to_b_kcal_per_mol": 0.3, "delta_g_a_to_b_kcal_per_mol": 0.2, "b_at_equilibrium": 42}
{"tautomer_a": "CC(C)(C)c1cccc(C(=O)OC=CO)c1", "tautomer_b": "CC(C)(C)c1cccc(C(=O)OCC=O)c1", "delta_h_a_to_b_kcal_per_mol": -6.6, "delta_g_a_to_b_kcal_per_mol": -6.7, "b_at_equilibrium": ">99"}
{"tautomer_a": "C=CC(N=CCC)C1CCC1", "tautomer_b": "C=CC(NC=CC)C1CCC1", "delta_h_a_to_b_kcal_per_mol": 4.9, "delta_g_a_to_b_kcal_per_mol": 4.7, "b_at_equilibrium": "<1"}